Proton affinities of C1CC2CSCC2CN1, calculated (isolated molecules, 298.15 K, ±0.02 eV)

| ion formed | atom | proton affinity (eV) |
| --- | --- | --- |
| C1CC2CSCC2C[NH2+]1 | N | 9.740 |
| C1CC2C[SH+]CC2CN1 | S | 8.928 |